## Calculated conformers (gas phase, atoms numbered as in the SMILES, hydrogens last, ±0.004 eV)

### CN(C)CC(=O)OC(=O)CC(C)(C)C

conformer: shape | relative energy (eV)
1: C1-N2-C4-C5 160°; N2-C4-C5-O6 136°; C4-C5-O7-C8 -41°; C5-O7-C8-O9 -13°; O7-C8-C10-C11 -89° | 0.000
2: C1-N2-C4-C5 -162°; N2-C4-C5-O6 -144°; C4-C5-O7-C8 38°; C5-O7-C8-O9 35°; O7-C8-C10-C11 -86° | 0.019
3: C1-N2-C4-C5 -163°; N2-C4-C5-O6 -124°; C4-C5-O7-C8 -110°; C5-O7-C8-O9 2°; O7-C8-C10-C11 -96° | 0.084
4: C1-N2-C4-C5 65°; N2-C4-C5-O6 1°; C4-C5-O7-C8 171°; C5-O7-C8-O9 138°; O7-C8-C10-C11 -153° | 0.128

### CN(C)CC(=O)OC(=O)CCC#N

1: C1-N2-C4-C5 -75°; N2-C4-C5-O6 145°; C4-C5-O7-C8 -35°; C5-O7-C8-O9 -38°; O7-C8-C10-C11 -176° | 0.000
2: C1-N2-C4-C5 -73°; N2-C4-C5-O6 144°; C4-C5-O7-C8 -39°; C5-O7-C8-O9 -31°; O7-C8-C10-C11 168° | 0.046
3: C1-N2-C4-C5 -158°; N2-C4-C5-O6 -144°; C4-C5-O7-C8 41°; C5-O7-C8-O9 25°; O7-C8-C10-C11 0° | 0.051
4: C1-N2-C4-C5 65°; N2-C4-C5-O6 -2°; C4-C5-O7-C8 150°; C5-O7-C8-O9 -27°; O7-C8-C10-C11 176° | 0.114
5: C1-N2-C4-C5 66°; N2-C4-C5-O6 -1°; C4-C5-O7-C8 -175°; C5-O7-C8-O9 -124°; O7-C8-C10-C11 -131° | 0.143

### CN(C)CC(=O)OC(=O)CCCl

1: C1-N2-C4-C5 -75°; N2-C4-C5-O6 145°; C4-C5-O7-C8 -35°; C5-O7-C8-O9 -37°; O7-C8-C10-C11 -176° | 0.000
2: C1-N2-C4-C5 -161°; N2-C4-C5-O6 -145°; C4-C5-O7-C8 36°; C5-O7-C8-O9 36°; O7-C8-C10-C11 -179° | 0.010
3: C1-N2-C4-C5 161°; N2-C4-C5-O6 142°; C4-C5-O7-C8 -38°; C5-O7-C8-O9 -30°; O7-C8-C10-C11 48° | 0.072
4: C1-N2-C4-C5 60°; N2-C4-C5-O6 16°; C4-C5-O7-C8 -49°; C5-O7-C8-O9 -10°; O7-C8-C10-C11 -147° | 0.132
5: C1-N2-C4-C5 60°; N2-C4-C5-O6 18°; C4-C5-O7-C8 -43°; C5-O7-C8-O9 -9°; O7-C8-C10-C11 178° | 0.144

### CN(C)CC(=O)OC(=O)CCl

1: C1-N2-C4-C5 -76°; N2-C4-C5-O6 143°; C4-C5-O7-C8 -32°; C5-O7-C8-O9 -40°; O7-C8-C10-Cl11 179° | 0.000
2: C1-N2-C4-C5 76°; N2-C4-C5-O6 -145°; C4-C5-O7-C8 35°; C5-O7-C8-O9 37°; O7-C8-C10-Cl11 40° | 0.016
3: C1-N2-C4-C5 75°; N2-C4-C5-O6 -144°; C4-C5-O7-C8 36°; C5-O7-C8-O9 36°; O7-C8-C10-Cl11 -60° | 0.058
4: C1-N2-C4-C5 64°; N2-C4-C5-O6 2°; C4-C5-O7-C8 161°; C5-O7-C8-O9 142°; O7-C8-C10-Cl11 -38° | 0.069
5: C1-N2-C4-C5 72°; N2-C4-C5-O6 1°; C4-C5-O7-C8 162°; C5-O7-C8-O9 143°; O7-C8-C10-Cl11 -39° | 0.088

### CN(C)CC(=O)OC(=O)CN

1: C1-N2-C4-C5 -162°; N2-C4-C5-O6 -144°; C4-C5-O7-C8 37°; C5-O7-C8-O9 33°; O7-C8-C10-N11 -175° | 0.000
2: C1-N2-C4-C5 -76°; N2-C4-C5-O6 140°; C4-C5-O7-C8 -35°; C5-O7-C8-O9 -35°; O7-C8-C10-N11 -40° | 0.052
3: C1-N2-C4-C5 65°; N2-C4-C5-O6 3°; C4-C5-O7-C8 -150°; C5-O7-C8-O9 29°; O7-C8-C10-N11 -174° | 0.102
4: C1-N2-C4-C5 67°; N2-C4-C5-O6 -6°; C4-C5-O7-C8 179°; C5-O7-C8-O9 -106°; O7-C8-C10-N11 180° | 0.111
5: C1-N2-C4-C5 -59°; N2-C4-C5-O6 -20°; C4-C5-O7-C8 38°; C5-O7-C8-O9 11°; O7-C8-C10-N11 -177° | 0.123

### CN(C)CC(=O)OC(=O)C[Si](C)(C)C

1: C1-N2-C4-C5 74°; N2-C4-C5-O6 -134°; C4-C5-O7-C8 43°; C5-O7-C8-O9 11°; O7-C8-C10-Si11 93° | 0.000
2: C1-N2-C4-C5 -164°; N2-C4-C5-O6 -125°; C4-C5-O7-C8 -109°; C5-O7-C8-O9 0°; O7-C8-C10-Si11 -83° | 0.071
3: C1-N2-C4-C5 -68°; N2-C4-C5-O6 144°; C4-C5-O7-C8 -48°; C5-O7-C8-O9 -18°; O7-C8-C10-Si11 -144° | 0.077
4: C1-N2-C4-C5 67°; N2-C4-C5-O6 -9°; C4-C5-O7-C8 -78°; C5-O7-C8-O9 -3°; O7-C8-C10-Si11 -91° | 0.103
5: C1-N2-C4-C5 59°; N2-C4-C5-O6 22°; C4-C5-O7-C8 -36°; C5-O7-C8-O9 -15°; O7-C8-C10-Si11 -88° | 0.111